## Computed enthalpies of isomers of C9H13NSi (isolated molecules, 298.15 K, ±0.009 eV)

isomer: enthalpy above the lowest of these (eV)
Cc1ccc(/C=N\C[SiH3])cc1: 0.233
Cc1ccc(/C=N/C[SiH3])cc1: 0.000